Six-legged bug cut from magnesium oxide, Mg22O22, heated, 1.5 ps at each temperature, calculated:

temperature (K): 300, 700, 1100, 1600, 2200
bonds left from before heating: 100%, 97%, 95%, 89%, 72%
pieces: 1, 1, 1, 1, 1
outcome: bends but holds, bends but holds, bends but holds, bends but holds, rearranges